## Bond dissociation enthalpy by substituent, calculated (gas phase, 298.15 K, ±0.02 eV)

substituent: molecule | product | bond dissociation enthalpy (eV)
trifluoromethyl: NC(C(=O)O)C(=O)OCC(F)(F)F | [NH2] + O=C(O)[CH]C(=O)OCC(F)(F)F | 3.484
carbamoyl: NC(=O)COC(=O)C(N)C(=O)O | NC(=O)COC(=O)[CH]C(=O)O + [NH2] | 3.663
isopropyl: CC(C)COC(=O)C(N)C(=O)O | CC(C)COC(=O)[CH]C(=O)O + [NH2] | 3.436
nitro: NC(C(=O)O)C(=O)OC[N+](=O)[O-] | [NH2] + O=C(O)[CH]C(=O)OC[N+](=O)[O-] | 3.511
formyl: NC(C(=O)O)C(=O)OCC=O | [NH2] + O=CCOC(=O)[CH]C(=O)O | 3.473
aminomethyl: NCCOC(=O)C(N)C(=O)O | NCCOC(=O)[CH]C(=O)O + [NH2] | 3.521
ethynyl: C#CCOC(=O)C(N)C(=O)O | C#CCOC(=O)[CH]C(=O)O + [NH2] | 3.445
ethyl: CCCOC(=O)C(N)C(=O)O | CCCOC(=O)[CH]C(=O)O + [NH2] | 3.464
H: COC(=O)C(N)C(=O)O | COC(=O)[CH]C(=O)O + [NH2] | 3.427
vinyl: C=CCOC(=O)C(N)C(=O)O | C=CCOC(=O)[CH]C(=O)O + [NH2] | 3.460
phenyl: NC(C(=O)O)C(=O)OCc1ccccc1 | [NH2] + O=C(O)[CH]C(=O)OCc1ccccc1 | 3.453
bromo: NC(C(=O)O)C(=O)OCBr | [NH2] + O=C(O)[CH]C(=O)OCBr | 3.467

H: CC(F)CCl | C[C](F)CCl + [H] | 4.180
dimethylphosphino: CP(C)CC(F)CCl | CP(C)C[C](F)CCl + [H] | 4.159
fluoromethyl: FCCC(F)CCl | FCC[C](F)CCl + [H] | 4.205
propargyl: C#CCCC(F)CCl | C#CCC[C](F)CCl + [H] | 4.195
hydroxymethyl: OCCC(F)CCl | OCC[C](F)CCl + [H] | 4.216
acetyl: CC(=O)CC(F)CCl | CC(=O)C[C](F)CCl + [H] | 4.233

fluoro: CC(=O)NCCCCF | [CH2]CNC(C)=O + [CH2]CF | 3.986
bromo: CC(=O)NCCCCBr | [CH2]CNC(C)=O + [CH2]CBr | 3.877
isopropyl: CC(=O)NCCCCC(C)C | [CH2]CNC(C)=O + [CH2]CC(C)C | 3.876
vinyl: C=CCCCCNC(C)=O | [CH2]CC=C + [CH2]CNC(C)=O | 3.903
benzyl: CC(=O)NCCCCCc1ccccc1 | [CH2]CNC(C)=O + [CH2]CCc1ccccc1 | 3.929
formyl: CC(=O)NCCCCC=O | [CH2]CNC(C)=O + [CH2]CC=O | 3.916
cyclopropyl: CC(=O)NCCCCC1CC1 | [CH2]CNC(C)=O + [CH2]CC1CC1 | 3.943
amino: CC(=O)NCCCCN | [CH2]CNC(C)=O + [CH2]CN | 3.950
ethyl: CCCCCCNC(C)=O | [CH2]CCC + [CH2]CNC(C)=O | 3.901
trifluoromethyl: CC(=O)NCCCCC(F)(F)F | [CH2]CNC(C)=O + [CH2]CC(F)(F)F | 3.960
methoxycarbonyl: COC(=O)CCCCNC(C)=O | [CH2]CC(=O)OC + [CH2]CNC(C)=O | 3.952
acetyl: CC(=O)CCCCNC(C)=O | [CH2]CC(C)=O + [CH2]CNC(C)=O | 3.967